Calculated electron affinities of radicals (isolated molecules, 298.15 K, from a machine-learned potential, ±0.5 kcal/mol):

{"radical": "C=C(C)C1CC[C](N(C)C)C1=O", "anion": "C=C(C)C1CC[C-](N(C)C)C1=O", "electron_affinity_kcal_per_mol": 29.0}
{"radical": "C#CCC1CC[C](S)C1=O", "anion": "C#CCC1CC[C-](S)C1=O", "electron_affinity_kcal_per_mol": 42.7}
{"radical": "C#CC1CC[C](SC)C1=O", "anion": "C#CC1CC[C-](SC)C1=O", "electron_affinity_kcal_per_mol": 43.8}
{"radical": "C#CCC1CC[C](Oc2ccccc2)C1=O", "anion": "C#CCC1CC[C-](Oc2ccccc2)C1=O", "electron_affinity_kcal_per_mol": 45.7}
{"radical": "C=C(C)[C]1CCC(N(C)C)C1=O", "anion": "C=C(C)[C-]1CCC(N(C)C)C1=O", "electron_affinity_kcal_per_mol": 45.8}
{"radical": "C=C[C]1CCC(CF)C1=O", "anion": "C=C[C-]1CCC(CF)C1=O", "electron_affinity_kcal_per_mol": 47.9}
{"radical": "C#C[C]1CCC(SC)C1=O", "anion": "C#C[C-]1CCC(SC)C1=O", "electron_affinity_kcal_per_mol": 50.2}
{"radical": "C#CC[C]1CCC(S)C1=O", "anion": "C#CC[C-]1CCC(S)C1=O", "electron_affinity_kcal_per_mol": 51.1}
{"radical": "C=CC1CC[C](CF)C1=O", "anion": "C=CC1CC[C-](CF)C1=O", "electron_affinity_kcal_per_mol": 51.1}
{"radical": "O=CC1C[CH]C1=O", "anion": "O=CC1C[CH-]C1=O", "electron_affinity_kcal_per_mol": 51.4}
{"radical": "C=C(C)[C]1CCC(C(F)(F)F)C1=O", "anion": "C=C(C)[C-]1CCC(C(F)(F)F)C1=O", "electron_affinity_kcal_per_mol": 51.5}
{"radical": "C#CC[C]1CCC(Oc2ccccc2)C1=O", "anion": "C#CC[C-]1CCC(Oc2ccccc2)C1=O", "electron_affinity_kcal_per_mol": 51.8}
{"radical": "O=C1[CH]CC1c1ccncc1", "anion": "O=C1[CH-]CC1c1ccncc1", "electron_affinity_kcal_per_mol": 52.2}
{"radical": "O=C1CC[C]1c1ccncc1", "anion": "O=C1CC[C-]1c1ccncc1", "electron_affinity_kcal_per_mol": 56.9}
{"radical": "C=C(C)C1CC[C](C(F)(F)F)C1=O", "anion": "C=C(C)C1CC[C-](C(F)(F)F)C1=O", "electron_affinity_kcal_per_mol": 61.5}
{"radical": "C#CCC1CCC([S])C1=O", "anion": "C#CCC1CCC([S-])C1=O", "electron_affinity_kcal_per_mol": 62.9}
{"radical": "O=C[C]1CCC1=O", "anion": "O=C[C-]1CCC1=O", "electron_affinity_kcal_per_mol": 66.3}
{"radical": "[C]#CC1CCC(SC)C1=O", "anion": "[C-]#CC1CCC(SC)C1=O", "electron_affinity_kcal_per_mol": 78.4}
{"radical": "[C]#CCC1CCC(S)C1=O", "anion": "[C-]#CCC1CCC(S)C1=O", "electron_affinity_kcal_per_mol": 79.6}
{"radical": "[C]#CCC1CCC(Oc2ccccc2)C1=O", "anion": "[C-]#CCC1CCC(Oc2ccccc2)C1=O", "electron_affinity_kcal_per_mol": 80.9}